Calculated geometry (isolated molecules, Å, at the energy minimum)

C=Cc1ccc2cccc([N+](=O)[O-])c2c1, C12H9NO2:

Rotational constants (GHz): 0.990, 0.472, 0.325

24
C=Cc1ccc2cccc([N+](=O)[O-])c2c1
C 4.143 -0.858 -0.487
C 3.043 -0.164 -0.797
C 1.701 -0.372 -0.244
C 1.411 -1.426 0.661
C 0.152 -1.583 1.162
C -0.900 -0.704 0.793
C -2.195 -0.863 1.336
C -3.209 0.001 1.010
C -2.962 1.059 0.119
C -1.718 1.203 -0.438
N -1.569 2.312 -1.387
O -2.215 3.327 -1.170
O -0.831 2.151 -2.351
C -0.628 0.344 -0.129
C 0.692 0.484 -0.626
H 4.140 -1.663 0.233
H 5.087 -0.624 -0.957
H 3.120 0.636 -1.524
H 2.192 -2.112 0.955
H -0.066 -2.383 1.857
H -2.370 -1.679 2.024
H -4.195 -0.121 1.432
H -3.737 1.761 -0.145
H 0.913 1.275 -1.326

C=Cc1cccc2ccc(N(C)C)cc12, C14H15N:

Rotational constants (GHz): 0.993, 0.438, 0.312

30
C=Cc1cccc2ccc(N(C)C)cc12
C 2.806 2.612 -1.246
C 2.302 1.615 -0.513
C 1.878 0.313 -1.053
C 2.608 -0.292 -2.056
C 2.243 -1.546 -2.580
C 1.145 -2.201 -2.083
C 0.370 -1.618 -1.056
C -0.771 -2.273 -0.525
C -1.525 -1.703 0.459
C -1.201 -0.415 0.972
N -1.988 0.113 2.007
C -3.425 0.116 1.780
C -1.546 1.369 2.572
C -0.093 0.236 0.470
C 0.725 -0.350 -0.531
H 3.131 3.532 -0.784
H 2.895 2.533 -2.321
H 2.201 1.758 0.557
H 3.499 0.199 -2.423
H 2.841 -1.995 -3.359
H 0.859 -3.173 -2.466
H -1.030 -3.253 -0.904
H -2.362 -2.246 0.873
H -3.721 0.904 1.075
H -3.759 -0.837 1.383
H -3.934 0.288 2.726
H -1.615 2.204 1.861
H -2.173 1.600 3.430
H -0.516 1.285 2.911
H 0.156 1.224 0.823

C=Cc1cccc2ccc(N)cc12, C12H11N:

Rotational constants (GHz): 1.258, 0.688, 0.449

24
C=Cc1cccc2ccc(N)cc12
C 3.587 -0.450 0.406
C 2.479 -0.039 -0.216
C 1.271 0.445 0.473
C 1.384 1.239 1.594
C 0.251 1.733 2.269
C -1.003 1.439 1.802
C -1.168 0.633 0.653
C -2.456 0.312 0.157
C -2.615 -0.480 -0.945
C -1.485 -1.015 -1.611
N -1.682 -1.784 -2.759
C -0.223 -0.718 -1.149
C -0.030 0.120 -0.024
H 3.643 -0.494 1.486
H 4.457 -0.762 -0.153
H 2.458 -0.047 -1.299
H 2.372 1.510 1.944
H 0.378 2.356 3.143
H -1.884 1.821 2.302
H -3.323 0.708 0.669
H -3.605 -0.706 -1.320
H -0.899 -2.366 -3.007
H -2.542 -2.307 -2.764
H 0.634 -1.147 -1.651

C=Cc1cccc2ccc(OC(C)=O)cc12, C14H12O2:

Rotational constants (GHz): 1.023, 0.318, 0.252

28
C=Cc1cccc2ccc(OC(C)=O)cc12
C -2.262 3.408 0.729
C -1.960 2.147 0.409
C -1.111 1.761 -0.729
C -1.200 2.440 -1.926
C -0.408 2.085 -3.036
C 0.466 1.034 -2.949
C 0.589 0.303 -1.744
C 1.496 -0.781 -1.634
C 1.631 -1.480 -0.465
C 0.849 -1.102 0.643
O 1.029 -1.726 1.875
C 0.818 -3.070 1.939
C 1.076 -3.561 3.331
O 0.473 -3.737 1.005
C -0.037 -0.065 0.585
C -0.200 0.665 -0.620
H -2.918 3.629 1.558
H -1.852 4.244 0.179
H -2.369 1.345 1.013
H -1.914 3.246 -2.018
H -0.508 2.637 -3.960
H 1.072 0.746 -3.798
H 2.090 -1.050 -2.496
H 2.318 -2.308 -0.381
H 0.418 -3.046 4.027
H 2.101 -3.332 3.616
H 0.904 -4.630 3.372
H -0.590 0.199 1.474

C=Cc1cccc2ccc(S)cc12, C12H10S:

Rotational constants (GHz): 1.148, 0.516, 0.358

23
C=Cc1cccc2ccc(S)cc12
C 2.753 2.166 -0.388
C 1.473 1.802 -0.504
C 0.781 0.892 0.424
C 1.030 0.960 1.779
C 0.370 0.116 2.694
C -0.557 -0.790 2.248
C -0.848 -0.892 0.868
C -1.799 -1.826 0.385
C -2.071 -1.935 -0.951
C -1.391 -1.110 -1.879
S -1.800 -1.334 -3.578
C -0.463 -0.197 -1.440
C -0.176 -0.054 -0.059
H 3.196 2.866 -1.081
H 3.385 1.768 0.394
H 0.891 2.205 -1.324
H 1.726 1.701 2.147
H 0.586 0.202 3.749
H -1.082 -1.432 2.942
H -2.311 -2.461 1.096
H -2.799 -2.652 -1.305
H -0.965 -0.408 -4.058
H 0.068 0.413 -2.158

CC(=O)Nc1ccc2cccc(C(C)=O)c2c1, C14H13NO2:

Rotational constants (GHz): 0.862, 0.279, 0.212

30
CC(=O)Nc1ccc2cccc(C(C)=O)c2c1
C -1.581 4.103 2.737
C -1.006 3.665 1.411
O -0.609 4.460 0.583
N -0.951 2.303 1.258
C -0.393 1.554 0.209
C 0.030 2.148 -1.002
C 0.554 1.343 -1.978
C 0.681 -0.055 -1.810
C 1.238 -0.850 -2.839
C 1.383 -2.201 -2.676
C 0.970 -2.801 -1.473
C 0.404 -2.076 -0.442
C -0.031 -2.817 0.780
C 0.382 -4.266 0.930
O -0.709 -2.307 1.653
C 0.248 -0.654 -0.593
C -0.289 0.192 0.403
H -0.777 4.150 3.471
H -1.999 5.097 2.620
H -2.346 3.422 3.107
H -1.287 1.757 2.032
H -0.059 3.212 -1.135
H 0.886 1.782 -2.910
H 1.551 -0.367 -3.755
H 1.811 -2.809 -3.459
H 1.098 -3.868 -1.366
H 1.459 -4.388 0.825
H -0.101 -4.886 0.176
H 0.068 -4.598 1.914
H -0.626 -0.245 1.329